# Electron affinities of radicals, calculated (gas phase, 298.15 K, machine-learned potential, ±1.8 kJ/mol)

radical: anion, electron affinity (kJ/mol)
- C#CC[CH]C(=O)S: C#CC[CH-]C(=O)S, 220
- C#CCCC(=O)[S]: C#CCCC(=O)[S-], 295
- [C]#CCCC(=O)S: [C-]#CCCC(=O)S, 340